Isomers, computed (gas phase, 298.15 K)

C6H9N3S (±1.9 kJ/mol)

isomer: relative enthalpy (kJ/mol)
C1Cc2nsnc2CCN1: 20.2
NN[C@H]1CCc2ncsc21: 127.6
CCc1cnnnc1SC: 175.4
C1CCc2nsnc2NC1: 0.0
CSC1Cc2n[nH]nc2C1: 118.8
CSc1ccnnc1CN: 122.8
c1nc2c([nH]1)NCSCC2: 44.0
CS[C@H](C)c1nccnn1: 127.7
Cc1cc(CN)nnc1S: 94.3
CC[C@]1(S)Nc2[nH]ncc21: 263.6

C10H11F3N2O2S (±1.2 kJ/mol)

COC[C@H]1C[C@H]1/C=C(\OC(F)(F)F)c1csnn1: 1.8
COC[C@H]1C[C@@H]1/C=C(\OC(F)(F)F)c1csnn1: 0.0
COC[C@H]1C[C@H]1/C=C(/OC(F)(F)F)c1csnn1: 8.3
COC[C@H]1C[C@@H]1/C=C(/OC(F)(F)F)c1csnn1: 3.1

C6H10O2S (±0.8 kJ/mol)

C#CC[C@H](O)[C@H](O)CS: 1.1
C#CC[C@H](O)[C@@H](O)CS: 0.0

C14H15NS (±1.1 kJ/mol)

C=C[C@H](CC#N)S/C=C/c1ccc(C)cc1: 0.0
C=C[C@H](CC#N)S/C=C\c1ccc(C)cc1: 3.1

C11H12O2 (±1 kJ/mol)

CC(=O)[C@H]1C[C@H]1Oc1ccccc1: 10.6
CC(=O)[C@H]1C[C@@H]1Oc1ccccc1: 0.0

C15H12N4O (±1.3 kJ/mol)

ONc1c(/C=C\c2cncnc2)ccc2cnccc12: 7.6
ONc1c(/C=C/c2cncnc2)ccc2cnccc12: 0.0

C3H4N2O3 (±1.5 kJ/mol)

N#CCOC[N+](=O)[O-]: 456.6
N#C[C@H](O)C[N+](=O)[O-]: 417.7
C[C@](O)(C#N)[N+](=O)[O-]: 407.5
O=C1C[C@H]([N+](=O)[O-])N1: 391.7
O=[N+]([O-])C1=NOCC1: 568.9
N#CCCO[N+](=O)[O-]: 510.6
N#CN[C@H](O)C(=O)O: 128.4
O=C1NC(=O)[C@H](O)N1: 0.0

C4H8BrFOS (±0.8 kJ/mol)

C[S@](=O)[C@@H](Br)CCF: 3.2
C[S@](=O)[C@H](Br)CCF: 0.0